Bonds broken and formed (computed, gas phase, 298.15 K, bond dissociation enthalpies in kJ/mol, ±2 kJ/mol)

COC(=O)CP(=O)(OC)OC + Cl → COC(=O)C(Cl)P(=O)(OC)OC + [H][H]; broken C-H in COC(=O)CP(=O)(OC)OC 417, Cl-H in Cl 431; formed C-Cl in COC(=O)C(Cl)P(=O)(OC)OC 316, H-H in [H][H] 435; ΔH 848 - 751 = 97 kJ/mol

O=Cc1ccnc(C2CC2)n1 + Cl → O=Cc1ccnc(C2CC2Cl)n1 + [H][H]; broken C-H in O=Cc1ccnc(C2CC2)n1 463, Cl-H in Cl 431; formed C-Cl in O=Cc1ccnc(C2CC2Cl)n1 389, H-H in [H][H] 435; ΔH 894 - 824 = 70 kJ/mol